Electron affinities of radicals, calculated (gas phase, 298.15 K, from a machine-learned potential, ±2 kJ/mol)

radical: anion; electron affinity (kJ/mol)
CN(C)C1=Cc2ccccc2[N]1: CN(C)c1cc2ccccc2[n-]1; 204
CN(C)c1cccc2c1[N]C(Br)=C2: CN(C)c1cccc2cc(Br)[n-]c12; 254
CN(C)c1cccc2cc(C([O])=O)[nH]c12: CN(C)c1cccc2cc(C(=O)[O-])[nH]c12; 377
CN(C)c1cccc2c1[N]C(C(=O)O)=C2: CN(C)c1cccc2cc(C(=O)O)[n-]c12; 292
CN(C)c1cccc2c1[N]C(C(C)(C)C)=C2: CN(C)c1cccc2cc(C(C)(C)C)[n-]c12; 230
CN(C)c1cccc2c1[N]C(C1CC1)=C2: CN(C)c1cccc2cc(C3CC3)[n-]c12; 224
CN(C)c1cccc2c1[N]C(C=O)=C2: CN(C)c1cccc2cc(C=O)[n-]c12; 269
CN(C)c1cccc2c1[N]C(CN)=C2: CN(C)c1cccc2cc(CN)[n-]c12; 234
CN(C)c1cccc2c1[N]C(F)=C2: CN(C)c1cccc2cc(F)[n-]c12; 243